# Conformers (computed, gas phase, atoms numbered as in the SMILES, hydrogens last, ±0.4 kJ/mol)

## CS[C@H](C=O)Cc1ccc(C#N)cc1

conformer	shape	energy above the lowest (kJ/mol)
1	C1-S2-C3-C4 68°; S2-C3-C4-O5 -103°; S2-C3-C6-C7 -169°; C3-C6-C7-C8 84°	0.00
2	C1-S2-C3-C4 65°; S2-C3-C4-O5 -108°; S2-C3-C6-C7 -65°; C3-C6-C7-C8 99°	3.67
3	C1-S2-C3-C4 51°; S2-C3-C4-O5 -131°; S2-C3-C6-C7 48°; C3-C6-C7-C8 -93°	6.09

## C=C/C=C(/C(N)=O)C(=O)SC

conformer	shape	energy above the lowest (kJ/mol)
1	C1-C2-C3-C4 -179°; C3-C4-C5-N6 164°; C4-C5-N6-H16 -174°; C3-C4-C8-O9 -130°; C4-C8-S10-C11 179°; hydrogen bond N6-H···O9 2.03 Å	0.00
2	C1-C2-C3-C4 40°; C3-C4-C5-N6 164°; C4-C5-N6-H16 -17°; C3-C4-C8-O9 -119°; C4-C8-S10-C11 -180°; hydrogen bond N6-H···O9 2.15 Å	15.11
3	C1-C2-C3-C4 -179°; C3-C4-C5-N6 46°; C4-C5-N6-H16 175°; C3-C4-C8-O9 -25°; C4-C8-S10-C11 178°	17.44

## C=C/C=C(\C(N)=O)C(=O)SC

conformer	shape	energy above the lowest (kJ/mol)
1	C1-C2-C3-C4 179°; C3-C4-C5-N6 -152°; C4-C5-N6-H16 -7°; C3-C4-C8-O9 148°; C4-C8-S10-C11 177°; hydrogen bond N6-H···O9 1.94 Å	0.00
2	C1-C2-C3-C4 179°; C3-C4-C5-N6 -62°; C4-C5-N6-H16 -173°; C3-C4-C8-O9 6°; C4-C8-S10-C11 -174°	17.44
3	C1-C2-C3-C4 -41°; C3-C4-C5-N6 132°; C4-C5-N6-H16 170°; C3-C4-C8-O9 -142°; C4-C8-S10-C11 -176°; hydrogen bond N6-H···O9 2.04 Å	27.06

## C[C@H]1N[C@@H]1S

conformer	shape	energy above the lowest (kJ/mol)
1	N3-C4-S5-H12 81°	0.00
2	N3-C4-S5-H12 -138°	6.76
3	N3-C4-S5-H12 -26°	10.70